Conformers (computed, isolated molecules, atoms numbered as in the SMILES, hydrogens last, ±0.1 kcal/mol):

CC(F)(F)c1cnc(O[C@@](O)(CN)CF)cn1

conformer,shape,ΔE (kcal/mol)
1,C1-C2-C5-C6 -133°; N7-C8-O9-C10 -1°; C8-O9-C10-O11 50°; O9-C10-O11-H22 -63°; O9-C10-C12-N13 -65°; hydrogen bond O11-H···N7 2.02 Å,0.00
2,C1-C2-C5-C6 134°; N7-C8-O9-C10 25°; C8-O9-C10-O11 -69°; O9-C10-O11-H22 60°; O9-C10-C12-N13 32°; hydrogen bond O11-H···N7 2.07 Å,0.19
3,C1-C2-C5-C6 -133°; N7-C8-O9-C10 1°; C8-O9-C10-O11 52°; O9-C10-O11-H22 -65°; O9-C10-C12-N13 60°; hydrogen bond O11-H···N7 2.06 Å,0.59
4,C1-C2-C5-C6 134°; N7-C8-O9-C10 2°; C8-O9-C10-O11 -53°; O9-C10-O11-H22 68°; O9-C10-C12-N13 57°; hydrogen bond O11-H···N7 2.06 Å,0.62
5,C1-C2-C5-C6 -133°; N7-C8-O9-C10 -15°; C8-O9-C10-O11 48°; O9-C10-O11-H22 -56°; O9-C10-C12-N13 60°; hydrogen bond O11-H···N7 1.93 Å,1.24

CC(F)(F)c1nc(S(N)(=O)=O)no1

conformer,shape,ΔE (kcal/mol)
1,C1-C2-C5-N6 2°; N6-C7-S8-N9 179°; C7-S8-N9-H17 -67°,0.00
2,C1-C2-C5-N6 0°; N6-C7-S8-N9 180°; C7-S8-N9-H17 109°,1.14
3,C1-C2-C5-N6 -110°; N6-C7-S8-N9 -49°; C7-S8-N9-H17 64°,1.54

C[C@@](F)(NCCCOC[C@H]1CCC[C@@H]2CCC[C@H]21)c1nn[nH]n1

conformer,shape,ΔE (kcal/mol)
1,C1-C2-N4-C5 -68°; C2-N4-C5-C6 175°; N4-C5-C6-C7 55°; C5-C6-C7-O8 53°; C6-C7-O8-C9 -175°; C9 on C10 axial; C15 on C14 equatorial; C17 on C18 equatorial,0.00
2,C1-C2-N4-C5 -58°; C2-N4-C5-C6 107°; N4-C5-C6-C7 -169°; C5-C6-C7-O8 67°; C6-C7-O8-C9 179°; C9 on C10 axial; C15 on C14 equatorial; C17 on C18 equatorial,1.22
3,C1-C2-N4-C5 -51°; C2-N4-C5-C6 -60°; N4-C5-C6-C7 -60°; C5-C6-C7-O8 179°; C6-C7-O8-C9 179°; C9 on C10 axial; C15 on C14 equatorial; C17 on C18 equatorial,2.75
4,C1-C2-N4-C5 166°; C2-N4-C5-C6 158°; N4-C5-C6-C7 46°; C5-C6-C7-O8 45°; C6-C7-O8-C9 74°; C9 on C10 axial; C15 on C14 equatorial; C17 on C18 equatorial,3.10
5,C1-C2-N4-C5 -180°; C2-N4-C5-C6 -175°; N4-C5-C6-C7 69°; C5-C6-C7-O8 63°; C6-C7-O8-C9 -175°; C9 on C10 axial; C15 on C14 equatorial; C17 on C18 equatorial,4.04